Calculated positions (Å), relaxed positions (Å), forces (kcal/mol/Å, ±0.2) and work on the way back, half of force times distance (kcal/mol), distorted molecules. Atoms in the order of the SMILES, hydrogens last

C=CC/C=C\[C@H]1C[C@H]1COC

| atom | x (Å) | y (Å) | z (Å) | x0 (Å) | y0 (Å) | z0 (Å) | Fx (kcal/mol/Å) | Fy (kcal/mol/Å) | Fz (kcal/mol/Å) | work (kcal/mol) |
| --- | --- | --- | --- | --- | --- | --- | --- | --- | --- | --- |
| C1 | -1.020 | -2.028 | 1.966 | -1.025 | -2.003 | 1.955 | -2.0 | 18.8 | -15.2 | 0.3 |
| C2 | -1.084 | -0.968 | 2.770 | -1.098 | -0.954 | 2.774 | -4.5 | 8.2 | 4.3 | 0.1 |
| C3 | -1.331 | 0.467 | 2.341 | -1.336 | 0.469 | 2.349 | 12.8 | 15.5 | 17.2 | 0.1 |
| C4 | -1.731 | 0.650 | 0.917 | -1.723 | 0.626 | 0.911 | -8.5 | -10.0 | -14.9 | 0.1 |
| C5 | -0.981 | 1.148 | -0.080 | -0.968 | 1.148 | -0.059 | 0.6 | -0.9 | 30.3 | 0.3 |
| C6 | 0.400 | 1.664 | 0.038 | 0.419 | 1.663 | 0.082 | 10.9 | 2.2 | 33.1 | 0.8 |
| C7 | 1.513 | 0.863 | 0.816 | 1.487 | 0.884 | 0.804 | -37.9 | 24.8 | -40.4 | 1.0 |
| C8 | 1.497 | 0.993 | -0.659 | 1.540 | 1.014 | -0.692 | 56.3 | 18.4 | -56.5 | 2.3 |
| C9 | 1.232 | -0.220 | -1.540 | 1.251 | -0.195 | -1.519 | 7.8 | 38.4 | 21.8 | 0.8 |
| O10 | 0.701 | 0.209 | -2.765 | 0.704 | 0.212 | -2.758 | 7.0 | -2.6 | 4.3 | 0.0 |
| C11 | 0.443 | -0.908 | -3.574 | 0.429 | -0.896 | -3.581 | -15.6 | 15.5 | -18.6 | 0.3 |
| H12 | -1.132 | -1.922 | 0.887 | -1.148 | -1.894 | 0.887 | -0.6 | -0.7 | 5.5 | 0.0 |
| H13 | -0.833 | -2.999 | 2.347 | -0.840 | -2.995 | 2.340 | 2.8 | -15.7 | 6.8 | -0.1 |
| H14 | -0.953 | -1.119 | 3.840 | -0.966 | -1.111 | 3.839 | -0.5 | 1.5 | -3.5 | 0.0 |
| H15 | -2.123 | 0.921 | 2.969 | -2.132 | 0.880 | 2.977 | 5.2 | -9.7 | -2.8 | 0.2 |
| H16 | -0.424 | 1.079 | 2.596 | -0.446 | 1.060 | 2.570 | -15.5 | -13.3 | -8.6 | 0.4 |
| H17 | -2.744 | 0.272 | 0.667 | -2.716 | 0.276 | 0.647 | 15.4 | 7.1 | 2.6 | 0.2 |
| H18 | -1.397 | 1.215 | -1.049 | -1.391 | 1.218 | -1.056 | -11.6 | 0.4 | -21.5 | 0.0 |
| H19 | 0.533 | 2.738 | 0.165 | 0.497 | 2.741 | 0.153 | -6.3 | -4.9 | -5.2 | 0.1 |
| H20 | 1.187 | -0.050 | 1.174 | 1.206 | -0.083 | 1.200 | -10.0 | -37.7 | 20.5 | 0.8 |
| H21 | 2.181 | 1.421 | 1.388 | 2.211 | 1.425 | 1.393 | 22.6 | 15.3 | 17.2 | 0.4 |
| H22 | 2.282 | 1.693 | -1.115 | 2.285 | 1.680 | -1.105 | -27.2 | -25.7 | 15.8 | 0.2 |
| H23 | 0.544 | -0.825 | -0.995 | 0.541 | -0.849 | -0.995 | -18.9 | -19.8 | 5.5 | 0.3 |
| H24 | 2.144 | -0.776 | -1.674 | 2.168 | -0.771 | -1.692 | 11.8 | -7.4 | -4.7 | 0.2 |
| H25 | 0.035 | -0.486 | -4.507 | 0.009 | -0.518 | -4.510 | 1.0 | -10.5 | 7.2 | 0.1 |
| H26 | -0.297 | -1.547 | -3.087 | -0.292 | -1.571 | -3.109 | -0.3 | -4.6 | -3.4 | 0.1 |
| H27 | 1.338 | -1.475 | -3.818 | 1.340 | -1.461 | -3.802 | 4.9 | -2.6 | 3.1 | 0.0 |

Sum of the work: 9.1 kcal/mol. Energy above the relaxed shape: 9.3 kcal/mol

ClC(Cl)Oc1ccccc1

| atom | x (Å) | y (Å) | z (Å) | x0 (Å) | y0 (Å) | z0 (Å) | Fx (kcal/mol/Å) | Fy (kcal/mol/Å) | Fz (kcal/mol/Å) | work (kcal/mol) |
| --- | --- | --- | --- | --- | --- | --- | --- | --- | --- | --- |
| Cl1 | 2.257 | -2.253 | -0.155 | 2.257 | -2.253 | -0.155 | 0.3 | 1.3 | 0.7 | 0.0 |
| C2 | 2.327 | -0.857 | 0.955 | 2.327 | -0.857 | 0.955 | 0.9 | -3.3 | -4.0 | 0.0 |
| Cl3 | 3.167 | 0.481 | 0.124 | 3.167 | 0.481 | 0.124 | -0.6 | 0.1 | 0.5 | 0.0 |
| O4 | 1.108 | -0.503 | 1.459 | 1.108 | -0.503 | 1.459 | -15.8 | -10.6 | -6.5 | 0.0 |
| C5 | 0.114 | -0.091 | 0.569 | 0.114 | -0.091 | 0.569 | 96.7 | 140.2 | 47.4 | 0.0 |
| C6 | -0.018 | 1.259 | 0.284 | -0.018 | 1.259 | 0.284 | 17.9 | 28.4 | 9.2 | 0.0 |
| C7 | -1.049 | 1.670 | -0.554 | -1.049 | 1.670 | -0.554 | 0.2 | 3.6 | -0.4 | 0.0 |
| C8 | -1.933 | 0.740 | -1.088 | -1.933 | 0.740 | -1.088 | -24.7 | 19.2 | -21.7 | 0.0 |
| C9 | -1.796 | -0.608 | -0.775 | -1.796 | -0.608 | -0.775 | -125.0 | 81.2 | -106.9 | 0.0 |
| C10 | -0.806 | -0.720 | -0.015 | -0.770 | -1.032 | 0.063 | 51.0 | -346.6 | 93.6 | 58.6 |
| H11 | 2.946 | -1.149 | 1.792 | 2.946 | -1.149 | 1.792 | -0.4 | 0.6 | 0.8 | 0.0 |
| H12 | 0.673 | 1.967 | 0.715 | 0.673 | 1.967 | 0.715 | -0.4 | 4.9 | -0.9 | 0.0 |
| H13 | -1.161 | 2.720 | -0.787 | -1.161 | 2.720 | -0.787 | 0.0 | -0.8 | 0.1 | 0.0 |
| H14 | -2.729 | 1.064 | -1.742 | -2.729 | 1.064 | -1.742 | -0.9 | 4.7 | -1.1 | 0.0 |
| H15 | -2.486 | -1.334 | -1.180 | -2.486 | -1.334 | -1.180 | 8.6 | -5.0 | 7.6 | 0.0 |
| H16 | -0.649 | -2.072 | 0.325 | -0.649 | -2.072 | 0.325 | -7.7 | 81.9 | -18.4 | 0.0 |

Sum of the work: 58.6 kcal/mol. Energy above the relaxed shape: 68.2 kcal/mol